## Conformers (calculated, gas phase, atoms numbered as in the SMILES, hydrogens last, from a machine-learned potential, ±0.4 kJ/mol)

### CCO[C@H]1CC[C@H](C)[C@H]1[C@@H](C)N1CCC[C@@H]1Cl

| conformer | shape | energy above the lowest (kJ/mol) |
| --- | --- | --- |
| 1 | C1-C2-O3-C4 82°; C2-O3-C4-C5 80°; C7-C9-C10-C11 179°; C9-C10-N12-C13 -79° | 0.0 |
| 2 | C1-C2-O3-C4 172°; C2-O3-C4-C5 162°; C7-C9-C10-C11 -72°; C9-C10-N12-C13 -112° | 2.5 |
| 3 | C1-C2-O3-C4 168°; C2-O3-C4-C5 149°; C7-C9-C10-C11 71°; C9-C10-N12-C13 -177° | 6.4 |
| 4 | C1-C2-O3-C4 82°; C2-O3-C4-C5 78°; C7-C9-C10-C11 -67°; C9-C10-N12-C13 -106° | 11.2 |
| 5 | C1-C2-O3-C4 -83°; C2-O3-C4-C5 139°; C7-C9-C10-C11 68°; C9-C10-N12-C13 178° | 13.4 |

### CCO[C@H]1CC[C@H](C)[C@@H]1[C@H](C)N1CCC[C@H]1Cl

| conformer | shape | energy above the lowest (kJ/mol) |
| --- | --- | --- |
| 1 | C1-C2-O3-C4 -84°; C2-O3-C4-C5 85°; C7-C9-C10-C11 -61°; C9-C10-N12-C13 -178° | 0.0 |
| 2 | C1-C2-O3-C4 -179°; C2-O3-C4-C5 165°; C7-C9-C10-C11 -160°; C9-C10-N12-C13 69° | 1.9 |
| 3 | C1-C2-O3-C4 161°; C2-O3-C4-C5 -66°; C7-C9-C10-C11 -176°; C9-C10-N12-C13 -150° | 8.9 |
| 4 | C1-C2-O3-C4 178°; C2-O3-C4-C5 74°; C7-C9-C10-C11 -60°; C9-C10-N12-C13 -48° | 12.1 |
| 5 | C1-C2-O3-C4 -179°; C2-O3-C4-C5 165°; C7-C9-C10-C11 70°; C9-C10-N12-C13 102° | 12.7 |

### CCO[C@@H]1CC[C@H](C=O)CC1

| conformer | shape | energy above the lowest (kJ/mol) |
| --- | --- | --- |
| 1 | C1-C2-O3-C4 173°; C2-O3-C4-C5 -168°; C6-C7-C8-O9 116°; O3 on C4 axial; C8 on C7 equatorial | 0.0 |
| 2 | C1-C2-O3-C4 -177°; C2-O3-C4-C5 -77°; C6-C7-C8-O9 -126°; O3 on C4 axial; C8 on C7 equatorial | 0.2 |
| 3 | C1-C2-O3-C4 -176°; C2-O3-C4-C5 -73°; C6-C7-C8-O9 10°; O3 on C4 equatorial; C8 on C7 axial | 1.2 |
| 4 | C1-C2-O3-C4 -176°; C2-O3-C4-C5 -74°; C6-C7-C8-O9 -135°; O3 on C4 equatorial; C8 on C7 axial | 1.9 |
| 5 | C1-C2-O3-C4 -85°; C2-O3-C4-C5 -84°; C6-C7-C8-O9 2°; O3 on C4 axial; C8 on C7 equatorial | 4.6 |

### CCO[C@@H]1CC[C@@H](C=O)CC1

| conformer | shape | energy above the lowest (kJ/mol) |
| --- | --- | --- |
| 1 | C1-C2-O3-C4 178°; C2-O3-C4-C5 -162°; C6-C7-C8-O9 124°; O3 on C4 equatorial; C8 on C7 equatorial | 0.0 |
| 2 | C1-C2-O3-C4 -174°; C2-O3-C4-C5 -74°; C6-C7-C8-O9 -122°; O3 on C4 equatorial; C8 on C7 equatorial | 1.9 |
| 3 | C1-C2-O3-C4 84°; C2-O3-C4-C5 -154°; C6-C7-C8-O9 123°; O3 on C4 equatorial; C8 on C7 equatorial | 4.7 |
| 4 | C1-C2-O3-C4 -84°; C2-O3-C4-C5 -85°; C6-C7-C8-O9 -118°; O3 on C4 equatorial; C8 on C7 equatorial | 6.7 |